Computed forces (eV/Å, ±0.009) and positions (Å), distorted molecules. Atoms in the order of the SMILES, hydrogens last

C=CC[C@H]1CC[C@@H](F)C1=O:

Energy above the relaxed shape: 4.92 eV

C1: force (-1.08, -0.47, -2.93); at (-2.89, -0.57, 1.25)
C2: force (0.35, 1.66, -1.77); at (-2.29, -0.87, 0.07)
C3: force (-1.51, -5.93, 3.60); at (-0.80, -1.02, -0.20)
C4: force (2.33, -4.63, -6.38); at (-0.03, 0.03, -0.78)
C5: force (-4.22, 11.04, 5.26); at (0.25, 1.13, -0.07)
C6: force (-5.23, -7.76, -3.57); at (1.51, 1.09, 0.67)
C7: force (-3.02, 3.19, -7.70); at (2.38, 0.48, -0.24)
F8: force (7.04, -4.02, 3.21); at (3.40, 0.05, 0.25)
C9: force (1.70, -5.97, -1.46); at (1.45, -0.45, -1.00)
O10: force (-1.61, 4.23, 1.78); at (1.84, -1.54, -1.54)
H11: force (0.20, -0.20, -0.25); at (-3.95, -0.32, 1.31)
H12: force (1.40, -0.01, 1.92); at (-2.44, -0.73, 2.15)
H13: force (-0.75, 0.10, 1.36); at (-2.73, -0.80, -0.96)
H14: force (0.52, 0.78, 0.60); at (-0.41, -1.30, 0.78)
H15: force (-0.29, 2.07, -0.78); at (-0.62, -2.11, -0.56)
H16: force (-0.75, 0.48, -0.03); at (-0.29, 0.17, -1.83)
H17: force (-0.14, -1.77, 0.33); at (0.29, 2.14, -0.65)
H18: force (2.23, -0.81, -1.68); at (-0.68, 1.44, 0.69)
H19: force (-0.60, -2.54, 2.69); at (1.49, 0.45, 1.45)
H20: force (4.37, 11.25, 4.74); at (1.87, 1.81, 1.04)
H21: force (-0.95, -0.69, 1.08); at (2.72, 1.23, -1.09)

N#Cc1ccc([C@H]2CN=NN2)cc1:

Energy above the relaxed shape: 4.40 eV

N1: force (-7.20, 0.93, 4.71); at (-4.49, 0.66, 2.16)
C2: force (8.77, -2.02, -4.05); at (-3.61, 0.59, 1.51)
C3: force (-2.87, 0.61, 3.10); at (-2.29, 0.27, 0.88)
C4: force (0.45, -1.71, 0.21); at (-2.20, 0.84, -0.35)
C5: force (5.27, 2.04, -4.30); at (-1.08, 0.52, -0.98)
C6: force (-3.58, 0.38, -2.78); at (0.06, -0.01, -0.31)
C7: force (7.68, -3.26, -3.05); at (1.24, -0.12, -1.06)
C8: force (-8.17, 1.92, 6.28); at (2.62, 0.57, -0.62)
N9: force (0.29, -3.04, 1.29); at (3.32, -0.17, 0.34)
N10: force (0.02, 2.91, -1.68); at (2.96, -1.40, 0.29)
N11: force (1.88, 5.01, -0.60); at (2.11, -1.54, -0.84)
C12: force (3.70, 0.16, -0.72); at (-0.15, -0.63, 0.86)
C13: force (-5.52, 1.24, 2.97); at (-1.24, -0.45, 1.54)
H14: force (-2.11, 1.17, -0.39); at (-2.94, 1.22, -0.95)
H15: force (-0.42, -1.48, 2.70); at (-0.90, 1.00, -2.08)
H16: force (-0.86, 0.13, 2.15); at (1.26, -0.08, -2.22)
H17: force (4.54, 2.47, -6.27); at (3.10, 0.96, -1.31)
H18: force (1.27, -1.26, -0.25); at (2.17, 1.53, -0.11)
H19: force (-4.09, -5.24, 1.10); at (1.55, -2.22, -0.66)
H20: force (1.42, -1.14, 1.00); at (0.68, -1.05, 1.31)
H21: force (-0.45, 0.17, -1.41); at (-1.29, -0.75, 2.62)

CC(=O)[C@H]1CS1:

Energy above the relaxed shape: 1.38 eV

C1: force (0.71, -0.35, 0.05); at (-0.70, -0.75, 1.19)
C2: force (5.32, -4.19, 1.63); at (0.66, -0.66, 0.54)
O3: force (-6.51, 5.32, -2.21); at (1.75, -1.55, 0.90)
C4: force (0.54, -0.79, 0.47); at (0.88, 0.35, -0.54)
C5: force (-0.10, 0.00, 0.05); at (-0.25, 0.88, -1.34)
S6: force (-0.02, 0.02, 0.05); at (0.42, 2.07, -0.17)
H7: force (0.01, -0.04, -0.03); at (-1.36, -1.34, 0.55)
H8: force (0.09, 0.05, -0.03); at (-1.14, 0.23, 1.33)
H9: force (-0.05, -0.02, 0.03); at (-0.60, -1.26, 2.14)
H10: force (-0.02, 0.02, 0.00); at (1.84, 0.24, -1.03)
H11: force (0.00, 0.00, -0.01); at (-1.25, 0.52, -1.12)
H12: force (0.02, -0.03, 0.00); at (-0.06, 1.09, -2.39)